Conformers of CC#CC[C@H](O)C1CC1 (calculated, gas phase, atoms numbered as in the SMILES, hydrogens last, ±0.004 eV):

conformer,shape,energy above the lowest (eV)
1,C3-C4-C5-O6 -58°; C4-C5-O6-H16 49°; C4-C5-C7-C8 -156°,0.000
2,C3-C4-C5-O6 -57°; C4-C5-O6-H16 49°; C4-C5-C7-C8 82°,0.002
3,C3-C4-C5-O6 59°; C4-C5-O6-H16 -54°; C4-C5-C7-C8 -87°,0.016
4,C3-C4-C5-O6 -172°; C4-C5-O6-H16 -167°; C4-C5-C7-C8 -92°,0.026
5,C3-C4-C5-O6 56°; C4-C5-O6-H16 -46°; C4-C5-C7-C8 163°,0.039